Tautomeric equilibria, computed (isolated molecules, 298.15 K, ±0.018 eV)

tautomer A: tautomer B; ΔH (A to B) (eV); ΔG (A to B) (eV)
CSc1cc(C#N)[nH]n1: CSc1cc(C#N)n[nH]1; 0.012; 0.014